Conformers of c1ccc(-c2ccc(C3CCC3)[nH]2)cc1, calculated (gas phase, atoms numbered as in the SMILES, hydrogens last, machine-learned potential, ±0.4 kJ/mol)

conformer	shape	ΔE (kJ/mol)
1	C3-C4-C5-C6 25°; C7-C8-C9-C10 -122°	0.00
2	C3-C4-C5-C6 -157°; C7-C8-C9-C10 1°	0.95
3	C3-C4-C5-C6 -23°; C7-C8-C9-C10 95°	1.00
4	C3-C4-C5-C6 158°; C7-C8-C9-C10 -100°	1.03
5	C3-C4-C5-C6 26°; C7-C8-C9-C10 -50°	2.21